Calculated electron affinities of radicals (isolated molecules, 298.15 K, from a machine-learned potential, ±0.02 eV)

radical: anion, electron affinity (eV)
CC(C)(C)c1cc([O])nc(S)c1: CC(C)(C)c1cc([O-])nc(S)c1, 2.852
CC(C)(C)c1cc(O)nc([S])c1: CC(C)(C)c1cc(O)nc([S-])c1, 2.637
[CH2]S(=O)(=O)c1cc(CN)nc(C(C)(C)C)c1: [CH2-]S(=O)(=O)c1cc(CN)nc(C(C)(C)C)c1, 2.699
CC(C)(C)c1cc(S(C)(=O)=O)cc(C[NH])n1: CC(C)(C)c1cc(S(C)(=O)=O)cc(C[NH-])n1, 1.572
CC(C)(C)c1cc([S])cc(Br)n1: CC(C)(C)c1cc([S-])cc(Br)n1, 3.142